Geometry, computed (isolated molecules, Å, at the energy minimum)

O=C(O[C@H]1CCCNCC1)C1CCCC1, C12H21NO2:

36
O=C(O[C@H]1CCCNCC1)C1CCCC1 C12H21NO2
H -1.6218 -4.7433 0.9658
H 0.3798 3.3249 0.5505
C -2.8709 -3.0440 1.3910
O -1.9109 0.0947 0.3556
H 3.4430 2.0664 -0.9670
H -1.0762 -2.4788 -1.3214
H 0.2950 -3.3917 0.3534
H 1.2713 2.9309 1.9934
C 1.2469 2.7686 0.9148
H 0.3939 0.8513 1.3846
C 2.5336 3.3569 0.3226
C -1.5452 -3.7913 1.4955
H 0.5244 1.2593 -2.8304
H -0.1740 -2.1248 1.4729
H 1.0809 3.5374 -1.7924
H -3.1425 -3.3817 -0.7178
O -0.0487 -0.3135 -0.8443
C -2.8658 -2.5589 -0.0571
H 2.2110 2.9249 -2.9756
H -3.7358 -3.6606 1.6301
C -1.1909 -0.6753 -0.2320
C 0.3342 1.0764 -0.7193
C 1.8201 2.7534 -1.9713
H 1.9792 0.7397 0.6270
C -0.5607 -2.8671 0.7722
H -3.5494 -1.7322 -0.2341
H -0.5794 1.6727 -0.7260
C 1.0321 1.2866 0.6158
C 1.1637 1.3735 -1.9523
H 2.4488 4.4462 0.3238
C -1.4053 -2.1618 -0.3338
H -2.8676 -2.1847 2.0641
H 1.9490 0.6163 -2.0346
H -1.2416 -4.0029 2.5194
N 2.9068 2.9206 -1.0173
H 3.3732 3.1118 0.9740

Rotational constants (GHz): 1.597, 0.257, 0.249

BCC=O, C2H5BO:

9
BCC=O C2H5BO
B -0.7807 -0.8221 0.6576
H -0.7178 -1.8750 1.2034
H -1.8376 -0.2888 0.5272
C 0.5179 -0.1006 0.1856
H 0.7554 0.4832 1.0931
O 0.8291 0.8017 -2.0078
C 0.2984 0.8744 -0.9269
H -0.4285 1.6791 -0.7118
H 1.3638 -0.7520 -0.0203

Rotational constants (GHz): 26.967, 4.562, 4.386